# Molecules in contact (calculated, gas phase, best geometry found, against the relaxed molecules far apart, machine-learned potential, ±0.1 kcal/mol)

pair: binding energy (kcal/mol) | closest contact
O=C[N+](=O)[O-] with CC: 2.3 | O···H 2.78 Å
C[SiH2]C1CC1 with O: 2.8 | H···H 2.31 Å
C=C with ClC(Cl)Cl: 3.0 | C···H 2.71 Å
CP(C)C=O with N: 4.1 | O···H 2.21 Å
N#Cc1ccccc1 with C1=CCC=C1: 4.2 | C···H 2.98 Å
FC(F)[P@@H]CS with CC#N: 5.0 | H···N 2.46 Å
N/N=C/CO with CC=O: 5.6 | H···O 2.06 Å
C=NCC(C)C with N#Cc1ccccc1: 6.0 | N···H 2.40 Å
CN with ClC(Cl)Cl: 6.3 | N···H 2.15 Å
NCS(N)(=O)=O with F: 10.2 | N···H 1.68 Å
O=C[O-] with c1ccncc1: 15.1 | O···H 2.11 Å
O=C(O)C(Cl)Cl with c1cnc[nH]1: 16.1 | H···N 1.65 Å

14
O=C[N+](=O)[O-] and CC, binding energy 2.3 kcal/mol
O 1.68 0.30 1.73
C 1.58 0.98 0.78
N 0.42 1.98 0.65
O 0.45 2.65 -0.37
O -0.41 2.01 1.54
H 2.21 1.06 -0.11
C -1.26 -1.21 0.02
C -0.22 -1.03 -1.07
H -1.03 -0.62 0.91
H -2.25 -0.90 -0.33
H -1.33 -2.25 0.32
H -0.46 -1.62 -1.95
H 0.77 -1.36 -0.73
H -0.14 0.01 -1.40

18
C[SiH2]C1CC1 and O, binding energy 2.8 kcal/mol
C -0.11 0.95 -1.78
Si -1.30 0.17 -0.58
C -0.51 -0.04 1.09
C 1.01 -0.05 1.26
C 0.22 1.14 1.70
H 0.29 1.89 -1.39
H 0.72 0.27 -1.98
H -0.61 1.17 -2.72
H -2.51 1.01 -0.42
H -1.75 -1.14 -1.10
H -1.04 -0.65 1.80
H 1.62 0.05 0.38
H 1.41 -0.69 2.03
H 0.09 1.30 2.76
H 0.30 2.04 1.12
O 1.08 -2.45 -0.87
H 0.72 -2.02 -0.09
H 0.35 -2.96 -1.22

11
C=C and ClC(Cl)Cl, binding energy 3.0 kcal/mol
C 0.74 -0.73 -1.49
C -0.25 -1.42 -0.92
H 1.64 -0.49 -0.95
H 0.68 -0.40 -2.52
H -1.15 -1.67 -1.46
H -0.18 -1.75 0.11
Cl -0.25 3.02 1.54
C -0.30 1.27 1.34
Cl -1.78 0.60 2.00
Cl 1.11 0.52 2.08
H -0.27 1.04 0.28